**Conformers, calculated (isolated molecules, atoms numbered as in the SMILES, hydrogens last, ±0.1 kcal/mol)**

CC(C)(C)[C@H]1CO[C@@H](OS(C)(=O)=O)C1:

conformer,shape,ΔE (kcal/mol)
1,C1-C2-C5-C6 -64°; O7-C8-O9-S10 -80°; C8-O9-S10-C11 83°,0.00
2,C1-C2-C5-C6 -64°; O7-C8-O9-S10 -164°; C8-O9-S10-C11 155°,1.97
3,C1-C2-C5-C6 -64°; O7-C8-O9-S10 -59°; C8-O9-S10-C11 -153°,2.06
4,C1-C2-C5-C6 180°; O7-C8-O9-S10 48°; C8-O9-S10-C11 -86°,2.17

CCC(C)(C)[C@H]1[C@H](CCO)C[C@H](O)[C@H]1S(C)(=O)=O:

conformer,shape,ΔE (kcal/mol)
1,C1-C2-C3-C4 -49°; C2-C3-C6-C7 77°; C6-C7-C8-C9 -45°; C7-C8-C9-O10 -55°; C8-C9-O10-H36 -172°; hydrogen bond O13-H···O10 1.90 Å,0.00
2,C1-C2-C3-C4 56°; C2-C3-C6-C7 168°; C6-C7-C8-C9 -61°; C7-C8-C9-O10 75°; C8-C9-O10-H36 70°; hydrogen bond O13-H···O18 2.00 Å,1.09
3,C1-C2-C3-C4 45°; C2-C3-C6-C7 165°; C6-C7-C8-C9 -64°; C7-C8-C9-O10 78°; C8-C9-O10-H36 171°; hydrogen bond O13-H···O17 2.00 Å,1.59
4,C1-C2-C3-C4 -56°; C2-C3-C6-C7 58°; C6-C7-C8-C9 176°; C7-C8-C9-O10 177°; C8-C9-O10-H36 60°,2.52
5,C1-C2-C3-C4 -67°; C2-C3-C6-C7 71°; C6-C7-C8-C9 175°; C7-C8-C9-O10 -66°; C8-C9-O10-H36 67°,3.34

CCC(C)(C)[C@H]1[C@H](CCO)C[C@@H](O)[C@H]1S(C)(=O)=O:

conformer,shape,ΔE (kcal/mol)
1,C1-C2-C3-C4 174°; C2-C3-C6-C7 -167°; C6-C7-C8-C9 -174°; C7-C8-C9-O10 180°; C8-C9-O10-H36 61°; hydrogen bond O13-H···O18 1.96 Å,0.00
2,C1-C2-C3-C4 174°; C2-C3-C6-C7 -166°; C6-C7-C8-C9 -175°; C7-C8-C9-O10 -173°; C8-C9-O10-H36 -65°; hydrogen bond O13-H···O18 1.96 Å,0.04
3,C1-C2-C3-C4 64°; C2-C3-C6-C7 -165°; C6-C7-C8-C9 -175°; C7-C8-C9-O10 -179°; C8-C9-O10-H36 61°; hydrogen bond O13-H···O17 1.98 Å,0.52
4,C1-C2-C3-C4 175°; C2-C3-C6-C7 -176°; C6-C7-C8-C9 -47°; C7-C8-C9-O10 -59°; C8-C9-O10-H36 -175°,0.55
5,C1-C2-C3-C4 76°; C2-C3-C6-C7 -45°; C6-C7-C8-C9 -45°; C7-C8-C9-O10 -55°; C8-C9-O10-H36 -176°; hydrogen bond O13-H···O18 1.99 Å,1.09